**Electron affinities of radicals (computed, gas phase, 298.15 K, machine-learned potential, ±2 kJ/mol)**

radical                anion                   electron affinity (kJ/mol)
CC(C)(C)C[C](O)C(=O)O  CC(C)(C)C[C-](O)C(=O)O  126
CC(C)(C)CC(O)C([O])=O  CC(C)(C)CC(O)C(=O)[O-]  388